## Conformers of CP(C)[C@@H]1C=CCC[C@@H]1OC(F)(F)F, computed (gas phase, atoms numbered as in the SMILES, hydrogens last, ±0.4 kJ/mol)

{"conformer": "1", "shape": "C1-P2-C4-C5 -66°; C8-C9-O10-C11 95°; C9-O10-C11-F12 63°", "energy_above_the_lowest_kj_per_mol": 0.0}
{"conformer": "2", "shape": "C1-P2-C4-C5 -49°; C8-C9-O10-C11 68°; C9-O10-C11-F12 42°", "energy_above_the_lowest_kj_per_mol": 0.5}
{"conformer": "3", "shape": "C1-P2-C4-C5 -75°; C8-C9-O10-C11 89°; C9-O10-C11-F12 180°", "energy_above_the_lowest_kj_per_mol": 3.9}
{"conformer": "4", "shape": "C1-P2-C4-C5 -69°; C8-C9-O10-C11 150°; C9-O10-C11-F12 -179°", "energy_above_the_lowest_kj_per_mol": 6.5}
{"conformer": "5", "shape": "C1-P2-C4-C5 70°; C8-C9-O10-C11 89°; C9-O10-C11-F12 61°", "energy_above_the_lowest_kj_per_mol": 7.9}